Computed conformers of CC#CCN(C=O)CNC(C)=O (isolated molecules, atoms numbered as in the SMILES, hydrogens last, ±0.004 eV):

conformer	shape	energy above the lowest (eV)
1	C3-C4-N5-C6 -112°; C4-N5-C6-O7 -178°; C4-N5-C8-N9 111°; N5-C8-N9-C10 -74°; C8-N9-C10-C11 174°	0.000
2	C3-C4-N5-C6 -111°; C4-N5-C6-O7 -179°; C4-N5-C8-N9 112°; N5-C8-N9-C10 -72°; C8-N9-C10-C11 171°	0.004
3	C3-C4-N5-C6 119°; C4-N5-C6-O7 2°; C4-N5-C8-N9 83°; N5-C8-N9-C10 84°; C8-N9-C10-C11 -170°	0.073
4	C3-C4-N5-C6 -159°; C4-N5-C6-O7 9°; C4-N5-C8-N9 59°; N5-C8-N9-C10 78°; C8-N9-C10-C11 -176°	0.076
5	C3-C4-N5-C6 -110°; C4-N5-C6-O7 -1°; C4-N5-C8-N9 77°; N5-C8-N9-C10 -97°; C8-N9-C10-C11 -179°	0.133